**Conformers, computed (gas phase, atoms numbered as in the SMILES, hydrogens last, ±0.1 kcal/mol)**

O=[N+]([O-])C(F)(F)[C@]1(CCO)CCC[C@H](C#Cc2ccccc2)S1:

conformer,shape,ΔE (kcal/mol)
1,O1-N2-C4-F5 145°; N2-C4-C7-C8 53°; C4-C7-C8-C9 60°; C7-C8-C9-O10 168°; C8-C9-O10-H28 78°; C4 on C7 equatorial; C8 on C7 axial; C15 on C14 equatorial,0.00
2,O1-N2-C4-F5 149°; N2-C4-C7-C8 -53°; C4-C7-C8-C9 -66°; C7-C8-C9-O10 -170°; C8-C9-O10-H28 -74°; C4 on C7 equatorial; C8 on C7 axial; C15 on C14 equatorial,0.46
3,O1-N2-C4-F5 -36°; N2-C4-C7-C8 57°; C4-C7-C8-C9 52°; C7-C8-C9-O10 61°; C8-C9-O10-H28 -79°; C4 on C7 axial; C8 on C7 equatorial; C15 on C14 axial,0.51
4,O1-N2-C4-F5 25°; N2-C4-C7-C8 54°; C4-C7-C8-C9 -87°; C7-C8-C9-O10 178°; C8-C9-O10-H28 -72°; C4 on C7 equatorial; C8 on C7 axial; C15 on C14 equatorial,0.95
5,O1-N2-C4-F5 -50°; N2-C4-C7-C8 80°; C4-C7-C8-C9 -50°; C7-C8-C9-O10 -54°; C8-C9-O10-H28 166°; C4 on C7 axial; C8 on C7 equatorial; C15 on C14 axial,1.17

O=[N+]([O-])C(F)(F)[C@]1(CCO)CCC[C@@H](C#Cc2ccccc2)S1:

conformer,shape,ΔE (kcal/mol)
1,O1-N2-C4-F5 -33°; N2-C4-C7-C8 61°; C4-C7-C8-C9 57°; C7-C8-C9-O10 165°; C8-C9-O10-H28 173°; C4 on C7 axial; C8 on C7 equatorial; C15 on C14 equatorial,0.00
2,O1-N2-C4-F5 -51°; N2-C4-C7-C8 80°; C4-C7-C8-C9 -49°; C7-C8-C9-O10 -54°; C8-C9-O10-H28 167°; C4 on C7 axial; C8 on C7 equatorial; C15 on C14 equatorial,0.63
3,O1-N2-C4-F5 151°; N2-C4-C7-C8 74°; C4-C7-C8-C9 -172°; C7-C8-C9-O10 -168°; C8-C9-O10-H28 -66°; C4 on C7 axial; C8 on C7 equatorial; C15 on C14 equatorial,0.89
4,O1-N2-C4-F5 135°; N2-C4-C7-C8 -60°; C4-C7-C8-C9 -168°; C7-C8-C9-O10 82°; C8-C9-O10-H28 71°; C4 on C7 axial; C8 on C7 equatorial; C15 on C14 equatorial,1.11
5,O1-N2-C4-F5 -49°; N2-C4-C7-C8 -58°; C4-C7-C8-C9 -58°; C7-C8-C9-O10 -165°; C8-C9-O10-H28 -167°; C4 on C7 axial; C8 on C7 equatorial; C15 on C14 equatorial,1.13

O=[N+]([O-])C(F)(F)[C@H]1CCSC1:

conformer,shape,ΔE (kcal/mol)
1,O1-N2-C4-F5 -55°; N2-C4-C7-C8 60°,0.00
2,O1-N2-C4-F5 167°; N2-C4-C7-C8 -177°,0.09
3,O1-N2-C4-F5 -151°; N2-C4-C7-C8 -59°,0.76
4,O1-N2-C4-F5 -9°; N2-C4-C7-C8 176°,1.33
5,O1-N2-C4-F5 -153°; N2-C4-C7-C8 -71°,2.04

18
O=[N+]([O-])C(F)(F)[C@H]1CCSC1 conformer 1, 0.00 kcal/mol
O 0.136 -2.396 -1.783
N 0.634 -1.301 -1.968
O 1.746 -1.059 -2.388
C -0.252 -0.115 -1.555
F -1.409 -0.281 -2.201
F 0.331 0.985 -2.017
C -0.430 -0.108 -0.059
C 0.888 0.029 0.699
C 0.493 0.191 2.160
S -0.996 1.245 2.171
C -1.312 1.056 0.387
H -0.907 -1.054 0.200
H 1.417 0.917 0.349
H 1.537 -0.835 0.560
H 1.272 0.671 2.746
H 0.255 -0.771 2.609
H -2.367 0.853 0.224
H -1.039 1.972 -0.134

18
O=[N+]([O-])C(F)(F)[C@H]1CCSC1 conformer 2, 0.09 kcal/mol
O -0.476 2.911 -1.012
N -1.229 2.222 -0.349
O -2.437 2.158 -0.434
C -0.533 1.289 0.653
F -1.471 0.825 1.471
F 0.298 2.059 1.359
C 0.198 0.198 -0.087
C 0.850 -0.800 0.866
C 1.397 -1.903 -0.028
S 0.141 -2.173 -1.323
C -0.727 -0.604 -1.000
H 0.966 0.693 -0.684
H 0.093 -1.206 1.538
H 1.636 -0.340 1.462
H 1.552 -2.832 0.513
H 2.335 -1.602 -0.491
H -0.913 -0.094 -1.943
H -1.679 -0.803 -0.511

18
O=[N+]([O-])C(F)(F)[C@H]1CCSC1 conformer 3, 0.76 kcal/mol
O 0.242 -0.130 2.781
N -0.769 0.091 2.143
O -1.847 -0.457 2.261
C -0.644 1.126 1.014
F -1.845 1.684 0.879
F 0.204 2.056 1.453
C -0.166 0.504 -0.275
C 1.193 -0.184 -0.182
C 1.434 -0.768 -1.567
S -0.182 -1.392 -2.144
C -1.134 -0.522 -0.857
H -0.089 1.350 -0.964
H 1.982 0.508 0.109
H 1.153 -0.985 0.556
H 1.793 -0.008 -2.258
H 2.144 -1.590 -1.545
H -1.465 -1.230 -0.100
H -2.005 -0.053 -1.304

18
O=[N+]([O-])C(F)(F)[C@H]1CCSC1 conformer 4, 1.33 kcal/mol
O -2.891 1.352 0.184
N -1.989 1.142 0.967
O -1.669 1.823 1.924
C -1.104 -0.095 0.734
F -1.678 -0.804 -0.230
F -1.173 -0.798 1.870
C 0.311 0.331 0.417
C 1.242 -0.877 0.276
C 1.074 -1.439 -1.128
S 0.917 0.002 -2.220
C 0.378 1.131 -0.891
H 0.613 0.953 1.259
H 1.050 -1.627 1.043
H 2.263 -0.520 0.402
H 1.943 -2.013 -1.439
H 0.189 -2.065 -1.210
H 1.106 1.933 -0.799
H -0.582 1.570 -1.157

O=[N+]([O-])C(F)(F)N[C@H](c1nn[nH]n1)C(F)(F)OC(F)(F)F:

conformer,shape,ΔE (kcal/mol)
1,O1-N2-C4-F5 -137°; N2-C4-N7-C8 63°; C4-N7-C8-C9 -94°; N7-C8-C9-N10 -22°; N7-C8-C14-F15 -63°,0.00
2,O1-N2-C4-F5 20°; N2-C4-N7-C8 176°; C4-N7-C8-C9 -93°; N7-C8-C9-N10 147°; N7-C8-C14-F15 55°,1.11
3,O1-N2-C4-F5 -57°; N2-C4-N7-C8 -81°; C4-N7-C8-C9 -89°; N7-C8-C9-N10 -27°; N7-C8-C14-F15 -64°,1.25
4,O1-N2-C4-F5 125°; N2-C4-N7-C8 -81°; C4-N7-C8-C9 -94°; N7-C8-C9-N10 -28°; N7-C8-C14-F15 59°,1.41
5,O1-N2-C4-F5 -162°; N2-C4-N7-C8 -74°; C4-N7-C8-C9 -76°; N7-C8-C9-N10 -35°; N7-C8-C14-F15 173°,3.21